**Computed geometry of COC(=O)[C@H]1[C@@H](C=O)[C@H](SCC(=O)O)OC[C@H]1S, C10H14O6S2 (isolated molecules, Å, at the energy minimum)**

Rotational constants (GHz): 0.652, 0.221, 0.198

32
COC(=O)[C@H]1[C@@H](C=O)[C@H](SCC(=O)O)OC[C@H]1S C10H14O6S2
H 2.35 -4.23 0.14
H 2.76 -0.94 -0.48
S 2.06 1.63 -1.34
C -0.19 2.38 1.02
H -2.87 3.71 2.17
C 1.76 -0.74 -0.10
C 1.58 0.75 0.18
C -0.95 1.30 -1.65
S -1.04 -2.14 0.54
H -1.17 -4.47 0.37
H 1.60 -1.31 0.82
O 0.58 3.31 0.97
C 0.66 -4.07 -0.62
O 1.48 -3.93 0.44
C -0.49 -1.03 -0.79
O -1.35 2.44 -1.58
H 2.25 1.05 0.98
C 0.13 0.96 0.63
O -1.43 2.47 1.49
O 0.87 -1.19 -1.11
H -1.85 0.41 0.03
H -0.01 0.37 1.54
H -0.71 0.83 -2.62
H -1.21 4.27 2.51
C -0.77 -3.71 -0.31
H -1.86 4.40 0.86
C -0.85 0.41 -0.42
H 1.86 2.86 -0.84
C -1.87 3.81 1.78
H -1.33 -3.74 -1.24
O 1.03 -4.51 -1.67
H -1.02 -1.33 -1.70